# Calculated bonds broken and formed (isolated molecules, 298.15 K, bond dissociation enthalpies in kJ/mol, from a machine-learned potential, ±2 kJ/mol)

CCc1nccc(SC)n1 + BrBr -> CSc1ccnc(C(C)Br)n1 + Br
Broken: C-H in CCc1nccc(SC)n1 370.0, Br-Br in BrBr 192.5
Formed: C-Br in CSc1ccnc(C(C)Br)n1 246.4, H-Br in Br 364.7
ΔH = 562.5 - 611.1 = -48.6 kJ/mol

CN(C)c1ccnc(C2CC2)n1 + F -> FC1CC1 + CN(C)c1ccncn1
Broken: C-C in CN(C)c1ccnc(C2CC2)n1 470.0, F-H in F 570.3
Formed: C-F in FC1CC1 501.2, C-H in CN(C)c1ccncn1 450.5
ΔH = 1040.3 - 951.7 = 88.6 kJ/mol